A distorted molecule: calculated positions (Å) and forces (kcal/mol/Å, ±0.2); atoms in the order of the SMILES, hydrogens last

C#CC[C@@H](CC=O)c1ccc(OC)cc1

Energy above the relaxed shape: 28.3 kcal/mol

29
positions, forces
C 2.843 0.579 2.456 -0.4 -0.6 -1.5
C 2.703 0.030 1.390 0.0 0.8 1.9
C 2.521 -0.662 0.117 0.1 0.3 -0.3
C 1.128 -1.310 -0.042 0.2 -0.4 0.3
C 0.836 -2.287 1.090 -0.3 -0.4 0.3
C 1.673 -3.535 1.058 1.2 -0.4 -0.9
O 2.465 -3.811 0.188 -1.0 0.6 0.8
C 0.041 -0.274 -0.198 -1.3 2.1 1.5
C -0.502 0.413 0.895 2.4 -2.7 -1.0
C -1.482 1.375 0.720 -12.5 11.9 -5.3
C -1.949 1.679 -0.559 -42.2 44.1 16.0
O -3.108 2.824 -0.638 124.5 -113.3 85.3
C -3.405 2.957 -1.911 -48.7 39.7 -64.3
C -1.424 1.011 -1.659 -12.7 12.5 -0.5
C -0.437 0.045 -1.463 0.3 -0.2 0.8
H 2.976 1.081 3.382 0.1 -0.1 0.0
H 3.281 -1.438 0.022 -0.5 0.0 -0.1
H 2.673 0.046 -0.698 0.1 0.1 -0.3
H 1.174 -1.885 -0.968 0.0 0.0 -0.1
H 0.976 -1.822 2.070 0.1 0.1 -0.1
H -0.209 -2.610 1.062 -0.3 0.0 0.0
H 1.512 -4.229 1.902 -0.1 0.0 0.1
H -0.150 0.202 1.894 -0.2 0.3 0.1
H -1.901 1.904 1.563 0.3 -0.2 0.9
H -3.861 2.089 -2.390 -0.2 -4.2 -0.3
H -2.610 3.346 -2.549 4.3 0.3 -1.1
H -4.158 3.724 -1.761 -12.5 8.7 -31.2
H -1.768 1.221 -2.660 -0.2 0.2 -0.7
H -0.037 -0.474 -2.326 -0.7 0.7 -0.2